Bonds broken and formed (calculated, isolated molecules, 298.15 K, bond dissociation enthalpies in kcal/mol, ±0.5 kcal/mol):

NCCCCCCl + C -> CCl + CCCCCN; broken Cl-C in NCCCCCCl 85.1, C-H in C 104.7; formed Cl-C in CCl 83.6, C-H in CCCCCN 101.5; ΔH 189.8 - 185.1 = 4.7 kcal/mol